Reaction enthalpies from bond strengths (computed, isolated molecules, 298.15 K, bond dissociation enthalpies in kJ/mol, ±2 kJ/mol)

O=C1C=CC=CC1 + hydrogen peroxide, OO → O=C1C=CC(O)=CC1 + water, O
Broken: C-H in O=C1C=CC=CC1 471, O-O in hydrogen peroxide, OO 210
Formed: C-O in O=C1C=CC(O)=CC1 465, H-O in water, O 496
ΔH = 681 - 961 = -280 kJ/mol